Vibrations of CN(C)[C@H]1CC[C@@H]2CC[C@@H]2CS1, C10H19NS, computed (gas phase, harmonic):

Harmonic vibrations (cm^-1): 66, 76, 109, 156, 198, 228, 236, 240, 251, 257, 303, 309, 361, 413, 450, 475, 515, 532, 646, 672, 746, 779, 786, 843, 866, 896, 936, 957, 973, 981, 1004, 1053, 1070, 1075, 1084, 1101, 1120, 1129, 1163, 1167, 1187, 1207, 1215, 1227, 1255, 1259, 1266, 1274, 1284, 1301, 1308, 1322, 1354, 1361, 1387, 1404, 1406, 1445, 1468, 1473, 1483, 1486, 1491, 1494, 1505, 1505, 1507, 1521, 2970, 2988, 3009, 3026, 3029, 3034, 3049, 3054, 3058, 3061, 3070, 3079, 3081, 3089, 3093, 3110, 3120, 3125, 3138
Zero-point energy: 734 kJ/mol
Entropy at 298.15 K (vibrations below 60 cm^-1 counted as 60): 456.1 J/(mol K)
Rotational constants (GHz): 1.765, 0.501, 0.441